## Calculated proton affinities (gas phase, 298.15 K, from a machine-learned potential, ±0.5 kcal/mol)

### CC=NCB(O)O

ion formed: atom, proton affinity (kcal/mol)
- CC=[NH+]CB(O)O: N, 226.1

### CNc1cn[nH]c1

- CNc1c[nH][nH+]c1: N, 219.6
- C[NH2+]c1cn[nH]c1: N, 215.9

### C=CCCC(C)N(C)C

- C=CCCC(C)[NH+](C)C: N, 236.9

### COC1C=N1

- C[OH+]C1C=N1: O, 185.6

### NC(=O)CC(=O)NCS

- NC(=O)CC(=[OH+])NCS: O, 217.6
- NC(=[OH+])CC(=O)NCS: O, 217.5

### CSCCC(C)C(=O)O

- CSCCC(C)C(O)=[OH+]: O, 207.2
- C[SH+]CCC(C)C(=O)O: S, 204.5